Tautomers (computed, gas phase, 298.15 K, ±2 kJ/mol)

| tautomer A | tautomer B | ΔH (A to B) (kJ/mol) | ΔG (A to B) (kJ/mol) |
| --- | --- | --- | --- |
| C=CC(N)C(=O)OC | C=CC(N)=C(O)OC | 68.2 | 70.1 |
| C=CC(N)C(=O)OC | C=CC(=N)C(O)OC | 70.6 | 73.1 |
| C=CC(N)C(=O)OCBr | C=CC(=N)C(O)OCBr | 44.8 | 47.4 |
| C=CC(N)C(=O)OCBr | C=CC(N)=C(O)OCBr | 68.9 | 70.2 |
| C=CC(N)C(=O)OCC | C=CC(=N)C(O)OCC | 70.0 | 72.0 |
| C=CC(N)C(=O)OCC | C=CC(N)=C(O)OCC | 66.9 | 70.6 |
| C=CC(N)C(=O)OCC(=O)O | C=CC(=N)C(O)OCC(=O)O | 67.1 | 67.5 |
| C=CC(N)C(=O)OCC(=O)O | C=CC(N)=C(O)OC=C(O)O | 185.9 | 184.7 |
| C=CC(N)C(=O)OCC(=O)O | C=CC(=N)C(O)OC=C(O)O | 161.9 | 164.4 |
| C=CC(N)C(=O)OCC(=O)O | C=CC(N)=C(O)OCC(=O)O | 77.5 | 77.1 |
| C=CC(N)C(=O)OCC(=O)OC | C=CC(N)=C(O)OCC(=O)OC | 69.1 | 71.2 |
| C=CC(N)C(=O)OCC(=O)OC | C=CC(=N)C(O)OCC(=O)OC | 74.3 | 76.0 |
| C=CC(N)C(=O)OCC(=O)OC | C=CC(=N)C(O)OC=C(O)OC | 185.8 | 186.7 |
| C=CC(N)C(=O)OCC(=O)OC | C=CC(N)C(=O)OC=C(O)OC | 117.5 | 115.7 |
| C=CC(N)C(=O)OCC(N)=O | C=CC(N)=C(O)OCC(N)=O | 71.1 | 72.5 |
| C=CC(N)C(=O)OCC(N)=O | C=CC(N)=C(O)OC=C(N)O | 171.4 | 171.8 |
| C=CC(N)C(=O)OCC(N)=O | C=CC(N)C(=O)OCC(=N)O | 52.4 | 53.3 |
| C=CC(N)C(=O)OCC(N)=O | C=CC(=N)C(O)OC=C(N)O | 162.9 | 165.2 |